## Computed bond lengths and angles (gas phase, atoms numbered as in the SMILES, hydrogens last)

### NC/C=C/C(F)(F)F

bond: length (Å)
- N1-C2: 1.455
- C2-C3: 1.496
- C3=C4: 1.328
- C4-C5: 1.487
- C5-F6: 1.337
- C5-F7: 1.341
- C5-F8: 1.343

angle: value (degrees)
- N1-C2-C3: 112.3
- C2-C3-C4: 124.2
- C3-C4-C5: 122.6
- C4-C5-F6: 113.2
- C4-C5-F7: 111.3
- C4-C5-F8: 111.3
- F6-C5-F7: 107.1
- F6-C5-F8: 107.0
- F7-C5-F8: 106.5

### NC/C=C\C(F)(F)F

bond: length (Å)
- N1-C2: 1.463
- C2-C3: 1.496
- C3=C4: 1.332
- C4-C5: 1.496
- C5-F6: 1.337
- C5-F7: 1.341
- C5-F8: 1.343

angle: value (degrees)
- N1-C2-C3: 108.7
- C2-C3-C4: 126.9
- C3-C4-C5: 124.0
- C4-C5-F6: 110.6
- C4-C5-F7: 112.9
- C4-C5-F8: 112.7
- F6-C5-F7: 107.0
- F6-C5-F8: 106.9
- F7-C5-F8: 106.4

### NC/C=C/CB(O)O

bond: length (Å)
- N1-C2: 1.464
- C2-C3: 1.495
- C3=C4: 1.336
- C4-C5: 1.497
- C5-B6: 1.582
- B6-O7: 1.364
- B6-O8: 1.360

angle: value (degrees)
- N1-C2-C3: 109.6
- C2-C3-C4: 123.9
- C3-C4-C5: 125.1
- C4-C5-B6: 112.8
- C5-B6-O7: 122.0
- C5-B6-O8: 119.4
- O7-B6-O8: 118.6

### NC/C=C\CB(O)O

bond: length (Å)
- N1-C2: 1.478
- C2-C3: 1.499
- C3=C4: 1.338
- C4-C5: 1.498
- C5-B6: 1.591
- B6-O7: 1.352
- B6-O8: 1.367

angle: value (degrees)
- N1-C2-C3: 110.3
- C2-C3-C4: 124.0
- C3-C4-C5: 126.3
- C4-C5-B6: 112.3
- C5-B6-O7: 122.8
- C5-B6-O8: 118.0
- O7-B6-O8: 119.2

### NC/C=C/CC(F)F

bond: length (Å)
- N1-C2: 1.463
- C2-C3: 1.495
- C3=C4: 1.333
- C4-C5: 1.497
- C5-C6: 1.506
- C6-F7: 1.362
- C6-F8: 1.359

angle: value (degrees)
- N1-C2-C3: 109.5
- C2-C3-C4: 124.0
- C3-C4-C5: 123.8
- C4-C5-C6: 111.7
- C5-C6-F7: 110.1
- C5-C6-F8: 110.1
- F7-C6-F8: 106.9

### NC/C=C/CC(N)=O

bond: length (Å)
- N1-C2: 1.463
- C2-C3: 1.500
- C3=C4: 1.335
- C4-C5: 1.497
- C5-C6: 1.523
- C6-N7: 1.357
- C6=O8: 1.215

angle: value (degrees)
- N1-C2-C3: 114.5
- C2-C3-C4: 124.2
- C3-C4-C5: 124.5
- C4-C5-C6: 115.0
- C5-C6-N7: 115.2
- C5-C6-O8: 122.0
- N7-C6-O8: 122.8